**Computed conformers of COC(=O)n1cc(NCNC2CCCCCC2)cn1 (gas phase, atoms numbered as in the SMILES, hydrogens last, ±0.1 kcal/mol)**

| conformer | shape | energy above the lowest (kcal/mol) |
| --- | --- | --- |
| 1 | C1-O2-C3-O4 -1°; O2-C3-N5-C6 179°; C6-C7-N8-C9 17°; C7-N8-C9-N10 71°; N8-C9-N10-C11 176° | 0.00 |
| 2 | C1-O2-C3-O4 0°; O2-C3-N5-C6 -180°; C6-C7-N8-C9 14°; C7-N8-C9-N10 -179°; N8-C9-N10-C11 73° | 0.22 |
| 3 | C1-O2-C3-O4 0°; O2-C3-N5-C6 179°; C6-C7-N8-C9 -5°; C7-N8-C9-N10 -59°; N8-C9-N10-C11 156° | 0.86 |
| 4 | C1-O2-C3-O4 0°; O2-C3-N5-C6 -180°; C6-C7-N8-C9 23°; C7-N8-C9-N10 57°; N8-C9-N10-C11 51° | 1.04 |
| 5 | C1-O2-C3-O4 0°; O2-C3-N5-C6 1°; C6-C7-N8-C9 150°; C7-N8-C9-N10 -57°; N8-C9-N10-C11 -66° | 2.05 |